**Computed electron affinities of radicals (isolated molecules, 298.15 K, machine-learned potential, ±0.03 eV)**

{"radical": "CC(=O)CC(CC[NH])c1ccccc1", "anion": "CC(=O)CC(CC[NH-])c1ccccc1", "electron_affinity_ev": 1.291}
{"radical": "CC(=O)CC(C[CH]C#N)c1ccccc1", "anion": "CC(=O)CC(C[CH-]C#N)c1ccccc1", "electron_affinity_ev": 1.806}
{"radical": "CC(=O)[CH]C(CCN)c1ccccc1", "anion": "CC(=O)[CH-]C(CCN)c1ccccc1", "electron_affinity_ev": 1.993}
{"radical": "[CH2]C(=O)CCC(CC(C)(C)C)OC(C)=O", "anion": "[CH2-]C(=O)CCC(CC(C)(C)C)OC(C)=O", "electron_affinity_ev": 2.024}
{"radical": "CC(=O)[CH]CC(CC(C)(C)C)OC(C)=O", "anion": "CC(=O)[CH-]CC(CC(C)(C)C)OC(C)=O", "electron_affinity_ev": 2.046}
{"radical": "CC(=O)[CH]CC(CC(F)(F)F)OC(C)=O", "anion": "CC(=O)[CH-]CC(CC(F)(F)F)OC(C)=O", "electron_affinity_ev": 2.177}
{"radical": "[CH2]C(=O)OC(CCC(C)=O)CC(C)(C)C", "anion": "[CH2-]C(=O)OC(CCC(C)=O)CC(C)(C)C", "electron_affinity_ev": 2.181}
{"radical": "[CH2]C(=O)CC(CCN)c1ccccc1", "anion": "[CH2-]C(=O)CC(CCN)c1ccccc1", "electron_affinity_ev": 2.220}
{"radical": "[CH2]C(=O)OC(CCC(C)=O)CC(F)(F)F", "anion": "[CH2-]C(=O)OC(CCC(C)=O)CC(F)(F)F", "electron_affinity_ev": 2.261}
{"radical": "[CH2]C(=O)CC(CCC#N)c1ccccc1", "anion": "[CH2-]C(=O)CC(CCC#N)c1ccccc1", "electron_affinity_ev": 2.306}
{"radical": "[CH2]C(=O)CCC(CC(F)(F)F)OC(C)=O", "anion": "[CH2-]C(=O)CCC(CC(F)(F)F)OC(C)=O", "electron_affinity_ev": 2.364}
{"radical": "CC(=O)[CH]C(CCC#N)c1ccccc1", "anion": "CC(=O)[CH-]C(CCC#N)c1ccccc1", "electron_affinity_ev": 2.381}